C60 fullerenes with a closed shell (from a machine-learned potential, ±17 kJ/mol), calculated

cage: C60 no. 1696, C60 no. 1750, C60 no. 427, C60 no. 723, C60 no. 1445, C60 no. 1147, C60 no. 117, C60 no. 1721
pairs of pentagons that share an edge: 6, 6, 8, 7, 7, 7, 9, 7
roundness (shortest over longest axis): 0.76, 0.82, 0.69, 0.72, 0.74, 0.66, 0.63, 0.81
energy above the lowest C60 cage with a closed shell (kJ/mol): 602, 540, 726, 641, 698, 733, 908, 649